Computed electron affinities of radicals (isolated molecules, 298.15 K, ±0.5 kcal/mol):

radical: anion | electron affinity (kcal/mol)
CC1[N]CC(N(C)C)N1: CC1[N-]CC(N(C)C)N1 | 23.1
CC1[N]C(N(C)C)CN1: CC1[N-]C(N(C)C)CN1 | 28.7
[O]C1CC1: [O-]C1CC1 | 33.1
CN([CH]C(N)=O)C=O: CN(C=O)[CH-]C(N)=O | 42.0
C#CC1COC([O])C1: C#CC1COC([O-])C1 | 58.7
C#CC([O])C=CC=O: C#CC([O-])C=CC=O | 67.4
CN(C=O)CC([NH])=O: CN(C=O)CC([NH-])=O | 77.3
[C]#CC1COC(O)C1: [C-]#CC1COC(O)C1 | 78.5
[C]#CC(O)C=CC=O: [C-]#CC(O)C=CC=O | 85.6